## Calculated conformers (gas phase, atoms numbered as in the SMILES, hydrogens last, from a machine-learned potential, ±0.1 kcal/mol)

### NC[C@H](Nc1cccnc1)c1cnnc2ccccc12

conformer: shape, relative energy (kcal/mol)
- 1: H21-N1-C2-C3 -176°; N1-C2-C3-N4 -61°; C2-C3-N4-C5 117°; C3-N4-C5-C6 -38°; C2-C3-C11-C12 16°, 0.00
- 2: H21-N1-C2-C3 -72°; N1-C2-C3-N4 -169°; C2-C3-N4-C5 67°; C3-N4-C5-C6 20°; C2-C3-C11-C12 19°, 1.13
- 3: H21-N1-C2-C3 -73°; N1-C2-C3-N4 -176°; C2-C3-N4-C5 164°; C3-N4-C5-C6 15°; C2-C3-C11-C12 -101°, 1.16
- 4: H21-N1-C2-C3 61°; N1-C2-C3-N4 -171°; C2-C3-N4-C5 90°; C3-N4-C5-C6 -20°; C2-C3-C11-C12 -108°, 1.85
- 5: H21-N1-C2-C3 61°; N1-C2-C3-N4 -170°; C2-C3-N4-C5 88°; C3-N4-C5-C6 164°; C2-C3-C11-C12 -108°, 2.09

### CO[C@]12CNCN[C@H]1CCN2

- 1: C1-O2-C3-C4 -65°; O2 on C3 equatorial; N11 on C3 axial; C9 on C8 equatorial, 0.00
- 2: C1-O2-C3-C4 -67°; O2 on C3 equatorial; N11 on C3 axial; C9 on C8 equatorial, 0.91
- 3: C1-O2-C3-C4 -174°; O2 on C3 equatorial; N11 on C3 axial; C9 on C8 equatorial, 3.50
- 4: C1-O2-C3-C4 58°, 3.75
- 5: C1-O2-C3-C4 78°; O2 on C3 equatorial; N11 on C3 axial; C9 on C8 equatorial, 4.60

### CO[C@]12CNCN[C@@H]1CCN2

- 1: C1-O2-C3-C4 -52°; O2 on C3 axial; N11 on C3 equatorial; C9 on C8 equatorial, 0.00
- 2: C1-O2-C3-C4 -80°; O2 on C3 axial; N11 on C3 equatorial; C9 on C8 equatorial, 1.35
- 3: C1-O2-C3-C4 39°; O2 on C3 axial; N11 on C3 equatorial; C9 on C8 equatorial, 4.38
- 4: C1-O2-C3-C4 -76°, 6.84